Binding of pairs of molecules, computed (gas phase, best geometry found, against the relaxed molecules far apart, machine-learned potential, ±0.4 kJ/mol)

pair: energy gained on contact (kJ/mol); closest contact
CC(O)(O)[SiH3] with methane (C): 7.3; H···H 2.29 Å
N/C=C/[N+](=O)[O-] with hydrogen chloride (Cl): 25.9; O···H 1.88 Å
CC/C=C/OC with dimethyl ether (COC): 14.5; H···O 2.49 Å